Bond lengths and angles (computed, gas phase, atoms numbered as in the SMILES, hydrogens last)

O=C(O)c1cc(B(O)O)ccc1[N+](=O)[O-]

bond	length (Å)
O1=C2	1.201
C2-O3	1.344
C2-C4	1.490
C4:C5	1.390
C5:C6	1.400
C6-B7	1.571
B7-O8	1.363
B7-O9	1.357
C6:C10	1.396
C10:C11	1.390
C11:C12	1.381
C12-N13	1.467
N13=O14	1.220
N13-O15	1.221
C12:C4	1.392

angle	value (degrees)
O1-C2-O3	123.8
O1-C2-C4	124.2
O3-C2-C4	111.9
C2-C4-C5	120.1
C2-C4-C12	121.5
C5-C4-C12	118.0
C4-C5-C6	121.7
C5-C6-B7	119.3
C5-C6-C10	118.0
B7-C6-C10	122.7
C6-B7-O8	124.2
C6-B7-O9	117.5
O8-B7-O9	118.4
C6-C10-C11	121.5

O=C(O)c1cc(Br)ncn1

bond	length (Å)
O1=C2	1.199
C2-O3	1.332
C2-C4	1.508
C4:C5	1.382
C5:C6	1.391
C6-Br7	1.879
C6:N8	1.321
N8:C9	1.335
C9:N10	1.329
N10:C4	1.337

angle	value (degrees)
O1-C2-O3	123.7
O1-C2-C4	122.4
O3-C2-C4	113.8
C2-C4-C5	120.6
C2-C4-N10	116.4
C5-C4-N10	123.1
C4-C5-C6	115.1
C5-C6-Br7	119.4
C5-C6-N8	123.5
Br7-C6-N8	117.1
C6-N8-C9	116.0
N8-C9-N10	126.3
C9-N10-C4	116.1

O=C(O)c1cc(Br)nn1C(=O)N(c1cnncn1)C(F)(F)F

bond	length (Å)
O1=C2	1.198
C2-O3	1.344
C2-C4	1.480
C4:C5	1.371
C5:C6	1.412
C6-Br7	1.858
C6:N8	1.317
N8:N9	1.357
N9-C10	1.420
C10=O11	1.192
C10-N12	1.395
N12-C13	1.426
C13:C14	1.398
C14:N15	1.322
N15:N16	1.337
N16:C17	1.324
C17:N18	1.342
N12-C19	1.434
C19-F20	1.326
C19-F21	1.319
C19-F22	1.330
N9:C4	1.367
N18:C13	1.311

angle	value (degrees)
O1-C2-O3	124.5
O1-C2-C4	125.1
O3-C2-C4	110.3
C2-C4-C5	128.7
C2-C4-N9	123.8
C5-C4-N9	106.8
C4-C5-C6	104.1
C5-C6-Br7	126.9
C5-C6-N8	112.8
Br7-C6-N8	120.4
C6-N8-N9	104.3
N8-N9-C10	119.6
N8-N9-C4	112.0
C10-N9-C4	127.2

O=C(O)c1cc(C(=O)Nc2ccccc2)c2ccccc2c1

bond	length (Å)
O1=C2	1.206
C2-O3	1.348
C2-C4	1.481
C4:C5	1.414
C5:C6	1.372
C6-C7	1.501
C7=O8	1.218
C7-N9	1.367
N9-C10	1.407
C10:C11	1.395
C11:C12	1.391
C12:C13	1.389
C13:C14	1.391
C14:C15	1.386
C6:C16	1.431
C16:C17	1.417
C17:C18	1.372
C18:C19	1.410
C19:C20	1.370
C20:C21	1.416
C21:C22	1.415
C22:C4	1.372
C15:C10	1.397
C21:C16	1.421

angle	value (degrees)
O1-C2-O3	122.4
O1-C2-C4	124.4
O3-C2-C4	113.1
C2-C4-C5	117.7
C2-C4-C22	122.2
C5-C4-C22	120.1
C4-C5-C6	120.9
C5-C6-C7	119.4
C5-C6-C16	120.2
C7-C6-C16	120.4
C6-C7-O8	122.5
C6-C7-N9	113.3
O8-C7-N9	124.2
C7-N9-C10	128.5

O=C(O)c1cc(/C=N/c2cccc3ccccc23)no1

bond	length (Å)
O1=C2	1.202
C2-O3	1.338
C2-C4	1.474
C4:C5	1.354
C5:C6	1.420
C6-C7	1.459
C7=N8	1.274
N8-C9	1.409
C9:C10	1.377
C10:C11	1.410
C11:C12	1.370
C12:C13	1.417
C13:C14	1.417
C14:C15	1.371
C15:C16	1.412
C16:C17	1.372
C17:C18	1.416
C6:N19	1.316
N19:O20	1.377
O20:C4	1.348
C18:C9	1.426
C18:C13	1.418

angle	value (degrees)
O1-C2-O3	124.7
O1-C2-C4	122.7
O3-C2-C4	112.6
C2-C4-C5	129.8
C2-C4-O20	119.3
C5-C4-O20	110.8
C4-C5-C6	102.9
C5-C6-C7	129.0
C5-C6-N19	111.7
C7-C6-N19	119.3
C6-C7-N8	119.6
C7-N8-C9	118.1
N8-C9-C10	121.9
N8-C9-C18	117.6

O=C(O)c1cc(/C=N\c2cccc3ccccc23)no1

bond	length (Å)
O1=C2	1.202
C2-O3	1.338
C2-C4	1.474
C4:C5	1.354
C5:C6	1.424
C6-C7	1.472
C7=N8	1.273
N8-C9	1.412
C9:C10	1.374
C10:C11	1.411
C11:C12	1.370
C12:C13	1.417
C13:C14	1.417
C14:C15	1.371
C15:C16	1.412
C16:C17	1.371
C17:C18	1.417
C6:N19	1.320
N19:O20	1.373
O20:C4	1.347
C18:C9	1.424
C18:C13	1.420

angle	value (degrees)
O1-C2-O3	124.7
O1-C2-C4	122.7
O3-C2-C4	112.5
C2-C4-C5	129.6
C2-C4-O20	119.5
C5-C4-O20	110.9
C4-C5-C6	103.0
C5-C6-C7	133.4
C5-C6-N19	111.0
C7-C6-N19	115.5
C6-C7-N8	128.5
C7-N8-C9	119.9
N8-C9-C10	120.1
N8-C9-C18	119.2